Calculated conformers of CCc1c(C(F)F)ccc2c1[C@H](F)C[C@H](C)[C@H](S)C2 (isolated molecules, atoms numbered as in the SMILES, hydrogens last, from a machine-learned potential, ±0.4 kJ/mol)

conformer	shape	energy above the lowest (kJ/mol)
1	C1-C2-C3-C4 88°; C3-C4-C5-F6 81°; C15-C17-S18-H36 -79°	0.0
2	C1-C2-C3-C4 100°; C3-C4-C5-F6 176°; C15-C17-S18-H36 71°	0.2
3	C1-C2-C3-C4 95°; C3-C4-C5-F6 77°; C15-C17-S18-H36 -77°	2.3
4	C1-C2-C3-C4 -102°; C3-C4-C5-F6 67°; C15-C17-S18-H36 76°	3.7
5	C1-C2-C3-C4 -99°; C3-C4-C5-F6 -63°; C15-C17-S18-H36 165°	4.6